# Conformers, computed (gas phase, atoms numbered as in the SMILES, hydrogens last, from a machine-learned potential, ±0.1 kcal/mol)

## C=C[C@]12CCC[C@@H]1N[C@H](OCS(C)(=O)=O)CCC[C@H]2O

conformer: shape, energy above the lowest (kcal/mol)
- 1: C1-C2-C3-C4 -110°; N8-C9-O10-C11 60°; C9-O10-C11-S12 89°; O10-C11-S12-C13 59°; C18-C19-O20-H45 -55°, 0.00
- 2: C1-C2-C3-C4 -130°; N8-C9-O10-C11 118°; C9-O10-C11-S12 -82°; O10-C11-S12-C13 -66°; C18-C19-O20-H45 175°, 0.21
- 3: C1-C2-C3-C4 -44°; N8-C9-O10-C11 101°; C9-O10-C11-S12 -95°; O10-C11-S12-C13 -64°; C18-C19-O20-H45 -68°; hydrogen bond N8-H···O14 2.18 Å, 0.54
- 4: C1-C2-C3-C4 -33°; N8-C9-O10-C11 100°; C9-O10-C11-S12 -83°; O10-C11-S12-C13 -48°; C18-C19-O20-H45 -58°; hydrogen bond N8-H···O15 2.08 Å, 1.52
- 5: C1-C2-C3-C4 -9°; N8-C9-O10-C11 54°; C9-O10-C11-S12 75°; O10-C11-S12-C13 -93°; C18-C19-O20-H45 -60°, 2.79

## CC(=O)NCc1c[nH]c(P(C)C)c1Sc1ncc(C(F)F)o1

- 1: C1-C2-N4-C5 -171°; C2-N4-C5-C6 83°; N4-C5-C6-C7 -80°; N8-C9-P10-C11 -127°; C9-C13-S14-C15 103°; hydrogen bond N4-H···N16 2.17 Å, 0.00
- 2: C1-C2-N4-C5 -172°; C2-N4-C5-C6 77°; N4-C5-C6-C7 -70°; N8-C9-P10-C11 0°; C9-C13-S14-C15 105°, 1.96
- 3: C1-C2-N4-C5 -175°; C2-N4-C5-C6 78°; N4-C5-C6-C7 -98°; N8-C9-P10-C11 -128°; C9-C13-S14-C15 -106°, 2.99
- 4: C1-C2-N4-C5 -179°; C2-N4-C5-C6 -114°; N4-C5-C6-C7 23°; N8-C9-P10-C11 -129°; C9-C13-S14-C15 -85°, 4.73

## NC(=O)[C@H]1CC(=O)N(O)C1

- 1: H11-N1-C2-O3 177°; N1-C2-C4-C5 134°; C6-N8-O9-H16 -10°; hydrogen bond O9-H···O7 2.06 Å, 0.00
- 2: H11-N1-C2-O3 -179°; N1-C2-C4-C5 -73°; C6-N8-O9-H16 9°; hydrogen bond O9-H···O7 2.06 Å, 0.20
- 3: H11-N1-C2-O3 -173°; N1-C2-C4-C5 58°; C6-N8-O9-H16 9°; hydrogen bond O9-H···O7 2.08 Å, 1.44
- 4: H11-N1-C2-O3 3°; N1-C2-C4-C5 175°; C6-N8-O9-H16 10°; hydrogen bond O9-H···O7 2.05 Å, 1.50